Enthalpies of homolysis of COC1(CCC2CCCC2)SCOC1CO, computed (gas phase, 298.15 K, ±0.03 eV)

| bond | radicals formed | enthalpy of homolysis (eV) |
| --- | --- | --- |
| C-O | methyl radical, [CH3] + [O]C1(CCC2CCCC2)SCOC1CO | 3.373 |
| C-O | methoxy radical, C[O] + OCC1OCS[C]1CCC1CCCC1 | 3.432 |
| C-C | CO[C]1SCOC1CO + [CH2]CC1CCCC1 | 3.633 |
| C-C | COC1(CCC2CCCC2)[CH]OCS1 + [CH2]O | 3.637 |
| C-C | [CH2]CC1(OC)SCOC1CO + [CH]1CCCC1 | 3.695 |
| C-C | [CH2]C1(OC)SCOC1CO + [CH2]C1CCCC1 | 3.820 |
| C-H | COC1(CCC2CCCC2)S[CH]OC1CO + hydrogen atom, [H] | 3.953 |
| C-H | COC1(CCC2CCCC2)SCO[C]1CO + hydrogen atom, [H] | 4.018 |
| C-O | [CH2]C1OCSC1(CCC1CCCC1)OC + hydroxyl radical, [OH] | 4.120 |
| C-H | COC1(CC[C]2CCCC2)SCOC1CO + hydrogen atom, [H] | 4.122 |
| C-H | COC1(CCC2CCCC2)SCOC1[CH]O + hydrogen atom, [H] | 4.134 |
| C-H | COC1(CCC2[CH]CCC2)SCOC1CO + hydrogen atom, [H] | 4.175 |
| C-H | COC1(CCC2C[CH]CC2)SCOC1CO + hydrogen atom, [H] | 4.177 |
| C-H | [CH2]OC1(CCC2CCCC2)SCOC1CO + hydrogen atom, [H] | 4.219 |
| C-H | COC1([CH]CC2CCCC2)SCOC1CO + hydrogen atom, [H] | 4.239 |
| C-H | COC1(C[CH]C2CCCC2)SCOC1CO + hydrogen atom, [H] | 4.243 |
| O-H | COC1(CCC2CCCC2)SCOC1C[O] + hydrogen atom, [H] | 4.576 |